**Calculated reaction thermochemistry (gas phase, 298.15 K, ±0.03 eV)**

reaction,ΔH (eV),Gibbs energy of reaction (eV)
CS(=O)(=O)C(N)(O)CC1CCC1 + ClCl = CS(=O)(=O)C(N)(O)CC1(Cl)CCC1 + Cl,-1.358,-1.283
CS(=O)(=O)C(N)(O)CC1CCC1 + [H][H] = CCC(C)CC(N)(O)S(C)(=O)=O,-1.467,-1.141
CS(=O)(=O)C(N)(O)CCN + ClCl = CS(=O)(=O)C(N)(O)CC(N)Cl + Cl,-1.437,-1.391
CS(=O)(=O)C(N)(O)CCN = CS(=O)(=O)C(N)=CCN + O,0.643,0.126
CS(=O)(=O)C(N)(O)CCl + C = CCCl + CS(=O)(=O)C(N)O,0.208,0.117
CS(=O)(=O)C(N)(O)CCl + O = CS(=O)(=O)C(N)(O)CO + Cl,0.006,0.066